Acidities (computed, isolated molecules, 298.15 K, machine-learned potential, ±0.4 kcal/mol)

**CC([SiH3])CO**

| ion formed | atom | deprotonation enthalpy (kcal/mol) |
| --- | --- | --- |
| CC([SiH3])C[O-] | O | 370.9 |

**CC(N)N=O**

| ion formed | atom | deprotonation enthalpy (kcal/mol) |
| --- | --- | --- |
| CC([NH-])N=O | N | 374.7 |

**O=[N+]([O-])C1CCCNC1**

| ion formed | atom | deprotonation enthalpy (kcal/mol) |
| --- | --- | --- |
| O=[N+]([O-])[C-]1CCCNC1 | C | 355.7 |
| O=[N+]([O-])C1CCC[N-]C1 | N | 373.4 |

**CCCNCC(C)(C)C**

| ion formed | atom | deprotonation enthalpy (kcal/mol) |
| --- | --- | --- |
| CCC[N-]CC(C)(C)C | N | 385.1 |